## Electron affinities of radicals (computed, gas phase, 298.15 K, ±0.5 kcal/mol)

| radical | anion | electron affinity (kcal/mol) |
| --- | --- | --- |
| CN(C)C1CC([NH])CO1 | CN(C)C1CC([NH-])CO1 | 25.8 |
| CN(C)C1CC([O])CO1 | CN(C)C1CC([O-])CO1 | 50.0 |